Computed positions (bohr) and forces (hartree/bohr, ±0.00018), one bond to hydrogen stretched or pressed. Atoms in the order of the SMILES, hydrogens last

molecule	bond	relaxed length (bohr)	length (bohr)	force on H, away from its neighbour (hartree/bohr)	energy above the relaxed shape (hartree)
O=C1NC(=O)[C@H](c2ccco2)[C@@H]1CCl	C10–H19	2.028	2.230	-0.0568	0.0063
C[C@H](COc1ccccc1)OC(=O)CS	C9–H25	2.043	2.656	-0.0926	0.0383

O=C1NC(=O)[C@H](c2ccco2)[C@@H]1CCl

atom x y z Fx Fy Fz
O1 3.155 -3.894 -3.716 0.0000 0.0001 0.0001
C2 1.525 -3.455 -2.193 0.0000 0.0000 0.0000
N3 -1.022 -3.949 -2.500 -0.0004 -0.0003 -0.0002
C4 -2.547 -3.031 -0.582 -0.0005 0.0003 0.0004
O5 -4.792 -3.332 -0.424 0.0007 0.0000 -0.0001
C6 -0.840 -1.514 1.201 -0.0003 0.0001 -0.0006
C7 -1.324 1.226 0.806 -0.0002 0.0002 0.0014
C8 -1.883 3.166 2.380 0.0002 -0.0004 -0.0013
C9 -2.082 5.372 0.820 0.0001 0.0007 -0.0004
C10 -1.627 4.595 -1.575 0.0014 0.0245 -0.0474
O11 -1.158 2.063 -1.629 0.0000 0.0012 -0.0021
C12 1.844 -2.372 0.454 0.0002 0.0008 -0.0002
C13 3.933 -0.429 0.581 0.0000 -0.0007 0.0002
Cl14 4.583 0.357 3.796 0.0000 0.0000 0.0000
H15 -1.725 -4.826 -4.037 0.0001 0.0000 0.0001
H16 -1.307 -1.973 3.147 0.0000 0.0000 0.0001
H17 -2.108 3.042 4.395 0.0000 0.0000 0.0002
H18 -2.504 7.268 1.409 -0.0001 0.0003 -0.0001
H19 -1.570 5.640 -3.544 -0.0014 -0.0269 0.0500
H20 2.377 -3.976 1.639 0.0002 -0.0004 0.0003
H21 3.424 1.310 -0.378 0.0000 0.0003 -0.0002
H22 5.654 -1.189 -0.232 -0.0001 0.0001 0.0000

C[C@H](COc1ccccc1)OC(=O)CS

atom x y z Fx Fy Fz
C1 2.945 -0.094 -4.437 0.0004 0.0000 0.0005
C2 1.904 -0.895 -1.909 0.0002 -0.0001 0.0004
C3 2.464 1.016 0.171 -0.0003 -0.0007 0.0004
O4 1.282 3.360 -0.319 -0.0003 -0.0001 0.0003
C5 -1.203 3.640 0.342 -0.0012 0.0020 -0.0004
C6 -2.206 6.041 -0.088 0.0009 -0.0003 -0.0001
C7 -4.699 6.544 0.527 0.0016 -0.0011 -0.0003
C8 -6.221 4.664 1.569 -0.0060 -0.0047 0.0034
C9 -5.208 2.281 1.982 -0.0442 -0.0571 0.0306
C10 -2.699 1.740 1.375 -0.0038 -0.0058 0.0027
O11 3.164 -3.230 -1.236 0.0004 0.0004 -0.0006
C12 1.942 -4.737 0.387 -0.0002 -0.0001 0.0004
O13 -0.083 -4.262 1.313 -0.0002 0.0001 0.0001
C14 3.389 -7.149 0.844 0.0002 -0.0002 -0.0002
S15 3.490 -7.986 4.153 0.0000 0.0001 -0.0001
H16 2.116 1.708 -4.975 -0.0002 0.0002 -0.0001
H17 2.507 -1.491 -5.879 -0.0002 -0.0002 -0.0003
H18 4.988 0.129 -4.327 0.0000 0.0000 -0.0001
H19 -0.118 -1.258 -2.011 -0.0002 0.0000 -0.0001
H20 1.912 0.270 2.012 0.0001 0.0001 -0.0004
H21 4.485 1.404 0.193 0.0003 0.0000 0.0000
H22 -0.995 7.476 -0.891 -0.0001 0.0001 0.0001
H23 -5.458 8.411 0.197 -0.0004 -0.0003 0.0001
H24 -8.166 5.054 2.046 0.0004 0.0004 -0.0002
H25 -6.713 0.355 3.020 0.0525 0.0672 -0.0362
H26 -1.981 -0.143 1.692 0.0005 0.0000 -0.0001
H27 2.491 -8.642 -0.252 0.0000 0.0000 0.0002
H28 5.329 -6.945 0.205 -0.0002 -0.0001 0.0000
H29 1.007 -7.704 4.536 0.0000 0.0000 0.0000